Geometry, computed (gas phase, Å, at the energy minimum)

**CP(C)[C@@H]1CCC[C@@H](/C=C\C[P@](CS)c2nnn[nH]2)C1, C13H24N4P2S**

44
CP(C)[C@@H]1CCC[C@@H](/C=C\C[P@](CS)c2nnn[nH]2)C1
C -3.281 0.410 -0.375
H -1.378 -2.275 -3.364
H -0.353 -1.037 -4.059
H -4.291 -2.333 -0.870
N 2.594 1.909 4.142
H -4.020 -1.531 -2.430
P -2.245 -1.049 -0.794
C -1.390 -0.377 -2.307
C 2.583 0.888 3.304
H -2.678 1.189 0.088
C -0.682 -1.474 -3.111
H -1.438 -1.050 2.340
H 4.222 -0.306 2.648
H 0.213 -2.549 -1.471
C 1.777 1.246 -0.787
H 2.545 1.508 -1.509
H -0.279 1.468 1.023
H -0.859 1.505 -1.349
C 0.707 1.671 1.440
H 2.360 -1.333 -1.456
C 0.535 -2.035 -2.381
S -1.739 -0.022 3.148
C -0.383 0.718 -1.937
C 1.726 1.923 0.366
N 3.886 2.072 4.530
H 2.462 2.692 0.564
H -2.177 0.064 -2.929
C 1.510 -0.925 -2.008
P 1.161 0.168 2.415
N 3.850 0.450 3.197
H 0.449 -0.324 -0.265
H 0.188 -0.470 4.549
H 0.624 2.521 2.118
N 4.652 1.201 3.965
C 0.824 0.156 -1.174
C -0.065 0.264 3.786
H -4.033 0.108 0.354
H 1.031 -2.778 -3.008
H -0.065 1.255 4.239
C -3.537 -2.068 -1.611
H -3.110 -2.993 -1.993
H 1.911 -0.466 -2.919
H -0.024 1.194 -2.857
H -3.783 0.816 -1.255

Rotational constants (GHz): 0.432, 0.153, 0.126

**O=S(=O)(Nc1cnnnc1B(O)O)C1CCCCC1, C9H15BN4O4S**

34
O=S(=O)(Nc1cnnnc1B(O)O)C1CCCCC1
C -1.329 2.570 0.361
H 1.015 -2.092 0.496
O -4.963 -0.508 -0.677
H 3.260 0.673 -1.343
H 1.282 -2.495 -1.938
C 1.565 -1.530 -1.517
H 3.366 -2.290 -0.626
N -3.038 3.048 -1.116
N -3.570 1.867 -0.897
C -1.831 1.292 0.617
S 0.346 0.351 1.921
H -3.902 -2.161 0.799
H 2.977 1.064 1.086
H -0.440 2.944 0.846
H 3.601 -1.609 -2.227
C -3.010 0.975 -0.060
O 0.455 -0.784 2.776
H 4.544 -0.123 -0.452
H -5.135 0.303 -1.173
O 0.704 1.657 2.367
C 2.714 0.099 0.656
C 0.795 -1.296 -0.219
H 1.278 -0.768 -2.247
H -0.280 -1.314 -0.408
C 1.209 0.036 0.397
N -1.924 3.401 -0.489
O -3.339 -1.383 0.802
H 2.976 -0.672 1.386
H 0.919 0.864 -0.260
H -1.713 -0.517 1.562
B -3.822 -0.373 0.023
N -1.252 0.383 1.486
C 3.472 -0.144 -0.647
C 3.070 -1.469 -1.285

Rotational constants (GHz): 0.513, 0.226, 0.216

**O=Cc1ccc(CCl)cc1, C8H7ClO**

17
O=Cc1ccc(CCl)cc1
C -0.530 0.518 0.950
Cl -1.161 2.997 1.862
C -1.275 0.197 -0.182
C 0.828 0.194 0.998
H -0.648 1.030 3.031
H -1.244 -0.698 -2.135
H 1.403 0.449 1.878
H 2.482 -0.713 -0.045
C 1.434 -0.449 -0.067
C 1.311 -1.460 -2.345
O 2.472 -1.795 -2.387
C 0.684 -0.770 -1.199
C -0.669 -0.444 -1.254
H -2.325 0.453 -0.222
C -1.176 1.217 2.102
H 0.635 -1.661 -3.195
H -2.219 0.935 2.211

Rotational constants (GHz): 3.585, 0.507, 0.479